# Reaction energies (computed, isolated molecules, 298.15 K, from a machine-learned potential, ±0.05 eV)

reaction                                                                                                                                       type                                                 ΔH (eV)  Gibbs energy of reaction (eV)
COC(=O)COCOc1cnsc1C(N)(C(F)(F)F)S(N)(=O)=O + nitric acid, O[N+](=O)[O-] → COC(=O)COCOc1c([N+](=O)[O-])nsc1C(N)(C(F)(F)F)S(N)(=O)=O + water, O  nitration of the aromatic ring with nitric acid      -0.823   -0.755
COC(=O)COCOc1cnsc1C(N)(C(F)(F)F)S(N)(=O)=O + chlorine, ClCl → COC(=O)COC(Cl)Oc1cnsc1C(N)(C(F)(F)F)S(N)(=O)=O + hydrogen chloride, Cl           chlorination of a saturated carbon                   -1.183   -1.168
COC(=O)COCOc1cnsc1C(N)(C(F)(F)F)S(N)(=O)=O + chlorine, ClCl → COC(=O)COCOc1c(Cl)nsc1C(N)(C(F)(F)F)S(N)(=O)=O + hydrogen chloride, Cl           chlorination of the aromatic ring                    -1.223   -1.166
COC(=O)COCOc1cnsc1C(N)(C(F)(F)F)S(N)(=O)=O + water, O → methanol, CO + NC(c1sncc1OCOCC(=O)O)(C(F)(F)F)S(N)(=O)=O                               hydrolysis of the C(=O)-O bond                       0.172    0.124
COC(=O)COCOc1cnsc1C(N)(C(F)(F)F)S(N)(=O)=O + chlorine, ClCl → NC(c1sncc1OCOCC(=O)OCCl)(C(F)(F)F)S(N)(=O)=O + hydrogen chloride, Cl             chlorination of a saturated carbon                   -1.022   -1.020
COC(=O)COCOc1cnsc1C(N)(C(F)(F)F)S(N)(=O)=O + methane, C → CC(F)(F)F + COC(=O)COCOc1cnsc1C(N)S(N)(=O)=O                                         exchange of groups with methane                      -0.253   -0.397
COC(=O)COCOc1cnsc1C(N)(C(F)(F)F)S(N)(=O)=O + methane, C → COC(=O)COCOc1cnsc1C(C)(N)S(N)(=O)=O + fluoroform, FC(F)F                             exchange of groups with methane                      -0.031   -0.146
COC(=O)COCSc1cnn(B(O)O)n1 + chlorine, ClCl → COC(=O)COCSc1nn(B(O)O)nc1Cl + hydrogen chloride, Cl                                               chlorination of the aromatic ring                    -1.106   -1.054
COC(=O)COCSc1cnn(B(O)O)n1 + water, O → methanol, CO + O=C(O)COCSc1cnn(B(O)O)n1                                                                 hydrolysis of the C(=O)-O bond                       0.328    0.282
COC(=O)COCSc1cnn(B(O)O)n1 + hydrogen peroxide, OO → COC(=O)COCS(=O)c1cnn(B(O)O)n1 + water, O                                                   oxidation of the sulfur atom with hydrogen peroxide  -1.762   -1.719
COC(=O)COCSc1cnn(B(O)O)n1 + nitric acid, O[N+](=O)[O-] → COC(=O)COCSc1nn(B(O)O)nc1[N+](=O)[O-] + water, O                                      nitration of the aromatic ring with nitric acid      -0.875   -0.799
COC(=O)COCSc1cnn(B(O)O)n1 + methane, C → methyl acetate, COC(C)=O + COCSc1cnn(B(O)O)n1                                                         exchange of groups with methane                      0.098    -0.066
COC(=O)COCSc1cnn(B(O)O)n1 + chlorine, ClCl → O=C(COCSc1cnn(B(O)O)n1)OCCl + hydrogen chloride, Cl                                               chlorination of a saturated carbon                   -1.156   -1.115
COC(=O)COCSc1cnn(B(O)O)n1 + chlorine, ClCl → COC(=O)COC(Cl)Sc1cnn(B(O)O)n1 + hydrogen chloride, Cl                                             chlorination of a saturated carbon                   -1.216   -1.176
COC(=O)COCSc1cnn(B(O)O)n1 + methane, C → CCOCSc1cnn(B(O)O)n1 + methyl formate, COC=O                                                           exchange of groups with methane                      0.261    0.135
COC(=O)COc1ccnc(C(=O)O)c1C(=O)OCC(F)(F)F + methanol, CO → COC(=O)COc1ccnc(C(=O)OC)c1C(=O)OCC(F)(F)F + water, O                                 esterification with methanol                         -0.074   -0.027
COC(=O)COc1ccnc(C(=O)O)c1C(=O)OCC(F)(F)F + nitric acid, O[N+](=O)[O-] → COC(=O)COc1c([N+](=O)[O-])cnc(C(=O)O)c1C(=O)OCC(F)(F)F + water, O      nitration of the aromatic ring with nitric acid      -0.749   -0.681
COC(=O)COc1ccnc(C(=O)O)c1C(=O)OCC(F)(F)F + water, O → COC(=O)COc1ccnc(C(=O)O)c1C(=O)O + OCC(F)(F)F                                             hydrolysis of the C(=O)-O bond                       0.136    0.034
COC(=O)COc1ccnc(C(=O)O)c1C(=O)OCC(F)(F)F + methylamine, CN → CNC(=O)c1nccc(OCC(=O)OC)c1C(=O)OCC(F)(F)F + water, O                              condensation of the acid with methylamine            -0.450   -0.422
COC(=O)COc1ccnc(C(=O)O)c1C(=O)OCC(F)(F)F + nitric acid, O[N+](=O)[O-] → COC(=O)COc1cc([N+](=O)[O-])nc(C(=O)O)c1C(=O)OCC(F)(F)F + water, O      nitration of the aromatic ring with nitric acid      -1.167   -1.095
COC(=O)COc1ccnc(C(=O)O)c1C(=O)OCC(F)(F)F → COC(=O)COc1ccncc1C(=O)OCC(F)(F)F + carbon dioxide, O=C=O                                            loss of carbon dioxide                               -0.230   -0.724
COC(=O)COc1ccnc(C(=O)O)c1C(=O)OCC(F)(F)F + methane, C → COC(=O)COc1ccnc(C(=O)O)c1C + O=COCC(F)(F)F                                             exchange of groups with methane                      0.227    0.058
COC(=O)COc1ccnc(C(=O)O)c1C(=O)OCC(F)(F)F + chlorine, ClCl → COC(=O)COc1ccnc(C(=O)O)c1C(=O)OC(Cl)C(F)(F)F + hydrogen chloride, Cl               chlorination of a saturated carbon                   -0.924   -0.889
COC(=O)COc1nnnn1CC(=O)c1sncc1Br + chlorine, ClCl → COC(=O)COc1nnnn1CC(=O)c1snc(Cl)c1Br + hydrogen chloride, Cl                                 chlorination of the aromatic ring                    -1.176   -1.173
COC(=O)COc1nnnn1CC(=O)c1sncc1Br + hydrogen cyanide, C#N → COC(=O)COc1nnnn1CC(O)(C#N)c1sncc1Br                                                  addition of hydrogen cyanide to the carbonyl group   -0.500   -0.016
COC(=O)COc1nnnn1CC(=O)c1sncc1Br + methylamine, CN → CN=C(Cn1nnnc1OCC(=O)OC)c1sncc1Br + water, O                                                imine formation with methylamine                     -0.165   -0.133
COC(=O)COc1nnnn1CC(=O)c1sncc1Br + nitric acid, O[N+](=O)[O-] → COC(=O)COc1nnnn1CC(=O)c1snc([N+](=O)[O-])c1Br + water, O                        nitration of the aromatic ring with nitric acid      -0.771   -0.722
COC(=O)COc1nnnn1CC(=O)c1sncc1Br + hydrogen, [H][H] → COC(=O)COc1nnnn1CC(O)c1sncc1Br                                                            hydrogenation of the C=O bond                        -0.802   -0.429
COC(=O)COc1nnnn1CC(=O)c1sncc1Br + methane, C → CCn1nnnc1OCC(=O)OC + O=Cc1sncc1Br                                                               exchange of groups with methane                      0.194    -0.004
COC(=O)COc1nnnn1CC(=O)c1sncc1Br + hydrogen chloride, Cl → COC(=O)COc1nnnn1CC(=O)c1sncc1Cl + hydrogen bromide, Br                               exchange of bromine for chlorine                     0.070    0.031
COC(=O)COc1nnnn1CC(=O)c1sncc1Br + chlorine, ClCl → O=C(COc1nnnn1CC(=O)c1sncc1Br)OCCl + hydrogen chloride, Cl                                   chlorination of a saturated carbon                   -1.190   -1.170